**Computed electron affinities of radicals (isolated molecules, 298.15 K, ±0.6 kcal/mol)**

radical	anion	electron affinity (kcal/mol)
CC(=N[O])[Si](C)(C)C	CC(=N[O-])[Si](C)(C)C	37.5
[CH2]C(=O)NC1CC(=O)N(OC(C)=O)C1	[CH2-]C(=O)NC1CC(=O)N(OC(C)=O)C1	44.3
[CH2]C(=O)c1cccc(O)n1	[CH2-]C(=O)c1cccc(O)n1	48.9
[O]N=C(F)c1cn[nH]c1	[O-]N=C(F)c1cn[nH]c1	50.1
CC(=O)NC1[CH]C(=O)N(OC(C)=O)C1	CC(=O)NC1[CH-]C(=O)N(OC(C)=O)C1	62.0
[NH]c1nc2ccc(C(F)(F)F)cc2[nH]1	[NH-]c1nc2ccc(C(F)(F)F)cc2[nH]1	62.1
[CH2]C(=O)ON1CC(NC(C)=O)CC1=O	[CH2-]C(=O)ON1CC(NC(C)=O)CC1=O	64.8
CC(=O)c1cccc([O])n1	CC(=O)c1cccc([O-])n1	70.4
NC1=Nc2ccc(C(F)(F)F)cc2[N]1	Nc1nc2ccc(C(F)(F)F)cc2[n-]1	71.1
CC(=O)[N]C1CC(=O)N(OC(C)=O)C1	CC(=O)[N-]C1CC(=O)N(OC(C)=O)C1	77.7
ON=C(F)C1=C[N]N=C1	ON=C(F)c1cn[n-]c1	79.0